**Enthalpies of homolysis (computed, gas phase, 298.15 K, ±0.4 kcal/mol)**

NC(=O)c1c[nH]c(F)n1:

| bond | radicals formed | enthalpy of homolysis (kcal/mol) |
| --- | --- | --- |
| C-N | amino radical ([NH2]) + O=[C]c1c[nH]c(F)n1 | 103.4 |
| C-C | N[C]=O + Fc1n[c]c[nH]1 | 111.0 |
| C-F | NC(=O)c1c[nH][c]n1 + fluorine atom ([F]) | 129.3 |
| N-H | [NH]C(=O)c1c[nH]c(F)n1 + hydrogen atom ([H]) | 116.0 |
| C-H | NC(=O)c1[c][nH]c(F)n1 + hydrogen atom ([H]) | 122.7 |
| N-H | NC(=O)C1=C[N]C(F)=N1 + hydrogen atom ([H]) | 91.6 |

CSC(C)N:

| bond | radicals formed | enthalpy of homolysis (kcal/mol) |
| --- | --- | --- |
| C-S | methyl radical ([CH3]) + CC(N)[S] | 73.5 |
| C-S | C[S] + C[CH]N | 67.6 |
| C-C | CS[CH]N + methyl radical ([CH3]) | 81.1 |
| C-N | C[CH]SC + amino radical ([NH2]) | 81.3 |
| C-H | [CH2]SC(C)N + hydrogen atom ([H]) | 93.2 |
| C-H | CS[C](C)N + hydrogen atom ([H]) | 89.6 |
| C-H | [CH2]C(N)SC + hydrogen atom ([H]) | 101.5 |
| N-H | CSC(C)[NH] + hydrogen atom ([H]) | 100.1 |